Computed geometry of C=C[C@@H]1O[C@H](C#CO)N[C@H]1CO, C8H11NO3 (gas phase, Å, at the energy minimum)

Rotational constants (GHz): 1.271, 0.522, 0.389

23
C8H11NO3
C -1.3227 0.6954 3.6016
O 0.8260 -0.0137 1.0125
C 1.7133 -1.5440 -0.5792
C -0.4438 -0.2355 -0.9641
H 3.2391 -0.8183 -1.8340
H -0.2495 1.7532 -1.7374
C 2.7972 -1.6742 -1.3406
H -0.7427 -1.2181 -1.3268
C -0.3809 0.7395 1.1190
C 0.9976 -0.2539 -0.3814
C -0.8849 0.7085 2.4831
O -1.9278 0.8369 -2.5361
H 1.2815 -2.4021 -0.0763
N -1.3066 0.1569 0.1597
C -0.5936 0.7723 -2.0878
H 0.0234 0.4849 -2.9389
H -1.7087 -0.6670 0.5888
H -2.4598 0.9342 -1.7390
H 1.5794 0.5627 -0.8269
O -1.8151 0.6011 4.8120
H -1.7142 1.4428 5.2656
H 3.2692 -2.6336 -1.4910
H -0.1762 1.7722 0.8172